Calculated effects of one substituent (gas phase, 298.15 K, ±2 kJ/mol)

**Bond dissociation enthalpy**

| substituent | molecule | product | bond dissociation enthalpy (kJ/mol) |
| --- | --- | --- | --- |
| isopropyl | C#CCCOCC(C)C | C#CC[CH]OCC(C)C + [H] | 401.8 |
| methyl | C#CCCOCC | C#CC[CH]OCC + [H] | 401.8 |
| H | C#CCCOC | C#CC[CH]OC + [H] | 401.8 |
| 4-aminophenyl | C#CCCOCc1ccc(N)cc1 | C#CC[CH]OCc1ccc(N)cc1 + [H] | 402.2 |
| dimethylphosphino | C#CCCOCP(C)C | C#CC[CH]OCP(C)C + [H] | 402.9 |
| phenyl | C#CCCOCc1ccccc1 | C#CC[CH]OCc1ccccc1 + [H] | 404.5 |
| formyl | C#CCCOCC=O | C#CC[CH]OCC=O + [H] | 404.6 |
| carboxy | C#CCCOCC(=O)O | C#CC[CH]OCC(=O)O + [H] | 405.6 |
| methoxy | C#CCCOCOC | C#CC[CH]OCOC + [H] | 406.2 |

| substituent | molecule | product | bond dissociation enthalpy (kJ/mol) |
| --- | --- | --- | --- |
| ethynyl | C#CCCC(C)C(C)(C)C | C#C[CH]CC(C)C(C)(C)C + [H] | 369.1 |
| phenyl | CC(CCc1ccccc1)C(C)(C)C | CC(C[CH]c1ccccc1)C(C)(C)C + [H] | 371.1 |
| formyl | CC(CCC=O)C(C)(C)C | CC(C[CH]C=O)C(C)(C)C + [H] | 376.8 |
| cyano | CC(CCC#N)C(C)(C)C | CC(C[CH]C#N)C(C)(C)C + [H] | 385.5 |
| methoxycarbonyl | COC(=O)CCC(C)C(C)(C)C | COC(=O)[CH]CC(C)C(C)(C)C + [H] | 388.5 |
| acetamido | CC(=O)NCCC(C)C(C)(C)C | CC(=O)N[CH]CC(C)C(C)(C)C + [H] | 390.9 |
| carbamoyl | CC(CCC(N)=O)C(C)(C)C | CC(C[CH]C(N)=O)C(C)(C)C + [H] | 392.8 |
| hydroxy | CC(CCO)C(C)(C)C | CC(C[CH]O)C(C)(C)C + [H] | 394.2 |
| cyclopropyl | CC(CCC1CC1)C(C)(C)C | CC(C[CH]C1CC1)C(C)(C)C + [H] | 403.2 |
| chloro | CC(CCCl)C(C)(C)C | CC(C[CH]Cl)C(C)(C)C + [H] | 406.0 |
| methyl | CCCC(C)C(C)(C)C | C[CH]CC(C)C(C)(C)C + [H] | 408.6 |
| acetoxy | CC(=O)OCCC(C)C(C)(C)C | CC(=O)O[CH]CC(C)C(C)(C)C + [H] | 408.9 |
| benzyl | CC(CCCc1ccccc1)C(C)(C)C | CC(C[CH]Cc1ccccc1)C(C)(C)C + [H] | 409.1 |
| bromo | CC(CCBr)C(C)(C)C | CC(C[CH]Br)C(C)(C)C + [H] | 410.3 |
| tert-butyl | CC(CCC(C)(C)C)C(C)(C)C | CC(C[CH]C(C)(C)C)C(C)(C)C + [H] | 411.3 |
| ethyl | CCCCC(C)C(C)(C)C | CC[CH]CC(C)C(C)(C)C + [H] | 411.9 |
| fluoro | CC(CCF)C(C)(C)C | CC(C[CH]F)C(C)(C)C + [H] | 414.6 |
| methylsulfonyl | CC(CCS(C)(=O)=O)C(C)(C)C | CC(C[CH]S(C)(=O)=O)C(C)(C)C + [H] | 415.8 |
| H | CCC(C)C(C)(C)C | [CH2]CC(C)C(C)(C)C + [H] | 420.0 |
| trifluoromethyl | CC(CCC(F)(F)F)C(C)(C)C | CC(C[CH]C(F)(F)F)C(C)(C)C + [H] | 422.3 |

**Proton affinity**

| substituent | molecule | product | proton affinity (kJ/mol) |
| --- | --- | --- | --- |
| nitro | CN(C)c1ncc([N+](=O)[O-])cn1 | CN(C)c1ncc([N+](=O)[O-])c[nH+]1 | 890.5 |
| cyano | CN(C)c1ncc(C#N)cn1 | CN(C)c1ncc(C#N)c[nH+]1 | 894.7 |
| methylsulfonyl | CN(C)c1ncc(S(C)(=O)=O)cn1 | CN(C)c1ncc(S(C)(=O)=O)c[nH+]1 | 912.4 |
| trifluoromethyl | CN(C)c1ncc(C(F)(F)F)cn1 | CN(C)c1ncc(C(F)(F)F)c[nH+]1 | 913.3 |
| formyl | CN(C)c1ncc(C=O)cn1 | CN(C)c1ncc(C=O)c[nH+]1 | 916.7 |
| fluoro | CN(C)c1ncc(F)cn1 | CN(C)c1ncc(F)c[nH+]1 | 922.8 |
| bromo | CN(C)c1ncc(Br)cn1 | CN(C)c1ncc(Br)c[nH+]1 | 926.8 |
| acetyl | CC(=O)c1cnc(N(C)C)nc1 | CC(=O)c1cnc(N(C)C)[nH+]c1 | 931.5 |
| carbamoyl | CN(C)c1ncc(C(N)=O)cn1 | CN(C)c1ncc(C(N)=O)c[nH+]1 | 934.8 |
| methoxycarbonyl | COC(=O)c1cnc(N(C)C)nc1 | COC(=O)c1cnc(N(C)C)[nH+]c1 | 935.9 |
| mercapto | CN(C)c1ncc(S)cn1 | CN(C)c1ncc(S)c[nH+]1 | 935.9 |
| hydroxy | CN(C)c1ncc(O)cn1 | CN(C)c1ncc(O)c[nH+]1 | 945.0 |
| H | CN(C)c1ncccn1 | CN(C)c1nccc[nH+]1 | 947.1 |
| vinyl | C=Cc1cnc(N(C)C)nc1 | C=Cc1cnc(N(C)C)[nH+]c1 | 949.4 |
| hydroxymethyl | CN(C)c1ncc(CO)cn1 | CN(C)c1ncc(CO)c[nH+]1 | 953.5 |
| methyl | Cc1cnc(N(C)C)nc1 | Cc1cnc(N(C)C)[nH+]c1 | 959.0 |
| amino | CN(C)c1ncc(N)cn1 | CN(C)c1ncc(N)c[nH+]1 | 962.2 |
| isopropyl | CC(C)c1cnc(N(C)C)nc1 | CC(C)c1cnc(N(C)C)[nH+]c1 | 964.0 |
| benzyl | CN(C)c1ncc(Cc2ccccc2)cn1 | CN(C)c1ncc(Cc2ccccc2)c[nH+]1 | 964.3 |
| dimethylamino | CN(C)c1cnc(N(C)C)nc1 | CN(C)c1cnc(N(C)C)[nH+]c1 | 974.2 |